Geometry and vibrations, calculated (isolated molecules, Å, at the energy minimum)

CS(=O)(=O)[C@H](O)C[C@H]1C[C@H]1Cl, C6H11ClO3S:

Vibrational wavenumbers, cm⁻¹: 37, 53, 106, 118, 171, 191, 215, 230, 253, 304, 324, 370, 403, 424, 471, 504, 526, 553, 672, 744, 795, 830, 837, 886, 949, 971, 981, 991, 1058, 1074, 1093, 1130, 1138, 1152, 1186, 1221, 1245, 1254, 1318, 1342, 1349, 1356, 1373, 1432, 1438, 1458, 1467, 1491, 1494, 3058, 3066, 3078, 3110, 3148, 3153, 3171, 3186, 3214, 3243, 3753
Zero-point energy: 4.721 eV
Entropy at 298.15 K (vibrations below 60 cm^-1 counted as 60): 456.9 J/(mol K)
Rotational constants (GHz): 1.669, 0.470, 0.433

22
CS(=O)(=O)[C@H](O)C[C@H]1C[C@H]1Cl
C -2.8428 -1.9844 -0.0179
S -1.4723 -1.3890 -0.9560
O -1.9398 -0.3374 -1.8155
O -0.7638 -2.5106 -1.5064
C -0.4146 -0.6230 0.2953
O -1.1462 0.3443 0.9899
C 0.8295 -0.0989 -0.4096
C 1.7187 0.6640 0.5344
C 2.7469 1.6170 -0.0237
C 1.5704 2.1434 0.7313
Cl 0.3291 3.0340 -0.1387
H -3.5476 -2.3789 -0.7458
H -2.5002 -2.7730 0.6460
H -3.2762 -1.1555 0.5324
H -0.1650 -1.4130 1.0051
H -1.1789 1.1445 0.4512
H 1.3681 -0.9451 -0.8358
H 0.5234 0.5415 -1.2390
H 1.9975 0.1291 1.4338
H 3.7177 1.6813 0.4430
H 2.7344 1.7620 -1.0939
H 1.7118 2.5476 1.7198

CS(=O)(=O)[C@H](O)C[C@@H]1C[C@H]1Cl, C6H11ClO3S:

Vibrational wavenumbers, cm⁻¹: 34, 48, 80, 89, 165, 186, 215, 246, 278, 295, 318, 364, 392, 442, 447, 459, 521, 537, 694, 720, 810, 858, 869, 942, 962, 972, 973, 992, 1046, 1070, 1109, 1120, 1124, 1154, 1183, 1223, 1238, 1275, 1300, 1335, 1345, 1355, 1369, 1419, 1442, 1459, 1467, 1484, 1493, 3012, 3045, 3065, 3099, 3145, 3170, 3181, 3187, 3191, 3244, 3789
Zero-point energy: 4.714 eV
Entropy at 298.15 K (vibrations below 60 cm^-1 counted as 60): 463.4 J/(mol K)
Rotational constants (GHz): 1.759, 0.367, 0.357

22
CS(=O)(=O)[C@H](O)C[C@@H]1C[C@H]1Cl
C -0.3907 0.3715 2.9694
S 0.7011 1.2180 1.8713
O 1.9921 0.5957 1.9227
O 0.5609 2.6288 2.1144
C 0.0126 0.9465 0.2284
O -1.2273 1.5897 0.1328
C -0.1532 -0.5184 -0.1151
C -0.4411 -0.6997 -1.5819
C -0.0834 -1.9978 -2.2601
C 0.7109 -0.7598 -2.5314
Cl 0.5684 0.0121 -4.0976
H -1.4076 0.7001 2.7733
H -0.2795 -0.7002 2.8368
H -0.0811 0.6658 3.9695
H 0.7740 1.4067 -0.4137
H -1.0942 2.5171 0.3579
H 0.7624 -1.0480 0.1539
H -0.9718 -0.9311 0.4778
H -1.3238 -0.1983 -1.9522
H 0.3908 -2.7689 -1.6702
H -0.7324 -2.3445 -3.0488
H 1.7128 -0.6856 -2.1369